## Geometry (computed, isolated molecules, Å, at the energy minimum)

40
C13H18ClFN2O3S2
C -3.1532 -0.5861 -0.1167
H 3.0855 1.6271 -1.1347
H 1.3873 2.0534 -0.9535
O -1.6090 0.9119 2.1954
H 1.4853 -0.5977 -3.9256
C 1.8559 -0.5743 0.7236
H 1.7896 1.0448 -3.3432
C -3.5583 -0.5291 1.3460
C -1.4284 0.5634 -1.4201
H -1.4682 -1.9285 3.6063
O -3.1368 -0.1382 3.8564
H 3.5506 -1.0972 -3.1668
Cl -5.6052 0.7851 -0.0326
C 1.7805 -0.0068 -3.0603
H -2.1401 1.3378 -1.6729
H -1.0499 -1.2171 -0.3374
H -4.3345 -1.2084 1.6662
C 2.3880 1.7115 0.9457
H -0.6166 -1.4765 2.2101
N -1.5140 -1.5506 2.6720
C 2.7846 -0.9914 -1.2753
C 2.1851 1.4263 -0.5586
C -3.9268 0.5777 0.4090
H 2.1221 0.3551 2.6620
H 2.3577 -1.9942 -1.3840
N 3.1344 -0.4159 -2.5479
H 0.3075 -1.1810 -1.9195
C -1.7567 -0.4439 -0.6068
F 1.0535 -1.6649 1.0333
S -2.4145 -0.1885 2.6276
H -3.4021 1.5121 0.5351
C 1.6923 0.5676 1.6844
C 1.7410 -0.0507 -0.7272
O -0.2487 0.7876 -2.0482
C 0.7585 -0.1876 -1.8933
H 1.9749 2.6775 1.2279
H 3.4482 1.7139 1.1858
H -3.7565 -1.3126 -0.6485
H 0.6248 0.7634 1.8016
S 3.6123 -1.0752 0.3845

Structure: NS(=O)(=O)[C@H]1[C@H](Cl)[C@H]1/C=C/O[C@H]1CN[C@H]2S[C@@]3(F)CCC[C@]213

25
C6H11ClN2O3S2
H 1.9367 -3.0364 -0.0583
C -0.4574 -0.1154 -1.8492
H 0.2177 -2.7483 1.7174
S -1.1460 1.8114 0.4983
O -0.6719 2.7936 -0.4213
C 0.1292 0.5161 0.5523
C 0.6220 0.3025 -0.8928
H 0.3902 -2.6139 -0.7832
H -1.3583 -0.6021 -1.5009
H -1.2788 -1.1044 0.6912
C 1.1900 -2.2482 -0.1374
O 0.7441 0.7224 -3.5003
H 1.5033 -1.5512 1.8669
H -0.4094 3.1595 2.1092
H 1.0409 1.2412 -1.2500
S 2.0199 -0.8581 -0.9295
O -2.3936 1.1448 0.3162
C 0.6715 -1.8778 1.2415
Cl -0.8925 -0.4915 2.9013
C -0.3750 -0.7726 1.1972
H 0.9593 0.9217 1.1335
N -1.1977 2.5527 1.9425
N -0.4292 0.0758 -3.1112
H 0.6102 0.8413 -4.4431
H -1.4254 1.9370 2.7097

Structure: NS(=O)(=O)[C@H]1[C@H](Cl)CCS[C@H]1/C=N\O

25
C6H11ClN2O3S2
O 2.2248 -1.2976 1.6866
H 0.2335 -2.0198 0.0411
C -1.5060 -0.8664 0.4016
H 1.7569 -0.3533 -0.7061
H 1.4701 2.0185 -0.4526
C -0.1841 -1.0687 -0.2879
H -1.8035 0.7591 -2.0063
H -1.4748 -2.8494 2.6182
H -0.0359 -0.6808 2.7627
N -1.9523 -1.5023 1.4146
H 0.0221 2.3965 -2.4314
H -1.0429 0.4435 -3.5577
H 1.1669 1.0719 -2.6565
C -0.8753 0.4429 -2.4820
H 0.0047 1.0187 2.6079
Cl -0.7270 2.1952 0.2816
C 0.2655 1.3795 -2.1221
C 0.9070 -0.0032 -0.1107
S -0.5180 -1.2815 -2.0657
O -0.9722 -2.3527 1.9674
O 2.4721 1.1824 1.5655
H -2.2284 -0.1855 -0.0251
S 1.6671 0.0049 1.5291
N 0.5268 0.1561 2.6657
C 0.6030 1.3918 -0.6379

Structure: NS(=O)(=O)[C@H]1[C@@H](/C=N\O)SCC[C@H]1Cl

25
C6H11ClN2O3S2
C -1.4303 -0.3150 2.1610
C 0.1724 -0.7663 0.2497
N 2.5701 0.3593 -0.6163
N 0.0883 0.3361 -3.1430
H 2.6461 0.9997 0.1620
H -0.2494 -1.7737 0.1790
H -1.4593 -0.0082 3.2070
H -0.1823 1.1656 -0.6459
H 0.9427 1.9356 -3.5653
C -0.4279 -0.3047 -2.1701
C 0.0199 -0.3275 1.7032
O 0.6608 1.5579 -2.7283
Cl 0.7318 1.3108 1.9712
C -0.5492 0.1469 -0.7450
H -1.8059 -1.3387 2.0981
H -0.8449 -1.2650 -2.4469
O 1.8671 -1.8685 -1.3629
O 2.5578 -1.4918 1.0004
S 1.9056 -1.0575 -0.1914
S -2.3441 0.1351 -0.4126
H -1.9896 1.6393 1.4239
H -3.3470 0.5392 1.6604
H 0.6166 -0.9866 2.3263
C -2.3109 0.6030 1.3319
H 2.1614 0.7748 -1.4466

Structure: NS(=O)(=O)[C@H]1[C@@H](Cl)CCS[C@@H]1/C=N\O

30
C5H9BF3N7O4S
C -0.8543 -0.2476 0.1194
C 3.4546 -0.7624 1.9695
F 3.4169 0.5572 2.0842
H 3.1399 1.1851 -1.1806
O -1.1178 -2.7609 0.4228
H -4.3186 1.7128 -0.6504
H -1.5499 3.1692 -1.8053
H -3.2682 -1.7416 1.3401
O -1.9210 -1.7637 -1.7207
C 0.6629 -0.5869 -0.1419
S -1.7929 -1.7265 -0.3055
H -3.7558 -0.7633 0.0396
C 0.0503 1.4917 -1.0183
N 2.6728 -1.1964 0.8773
B -2.4040 1.6693 -0.8667
F 3.0782 -1.2717 3.1504
N 1.7515 2.5413 -1.7787
H -0.9862 -0.1025 1.1952
N -3.2694 -1.6026 0.3404
N 0.4356 2.6048 -1.6646
N -1.1793 0.9678 -0.6330
H 0.8491 -1.8090 1.4556
N 1.2938 -0.9624 1.1125
H 2.8926 -2.1633 0.6645
F 4.7134 -1.1434 1.7550
H 0.7450 -1.3834 -0.8915
C 1.1120 0.7094 -0.7099
O -3.5877 1.1397 -0.4096
N 2.1565 1.3873 -1.2224
O -2.4200 2.8522 -1.5274

Structure: NS(=O)(=O)[C@H]1[C@H](NNC(F)(F)F)c2[nH]nnc2N1B(O)O

43
C13H22N4O2S2
C 1.0348 -2.1148 4.6583
H -0.4038 0.5181 -2.7773
N -1.3564 -2.2142 -2.1412
C 0.7782 2.6732 -0.3163
H -1.7676 -1.6395 -2.8622
N 2.1387 -2.4749 3.9492
C 1.6233 -2.8278 2.7885
C 0.5863 0.7042 1.2908
H 2.3662 1.2646 0.1642
C -1.7373 1.1289 -1.2204
H -0.3616 1.1924 1.5233
C 0.4375 -0.3670 -1.0482
H -2.3208 3.2169 -0.9765
H -1.7770 1.1345 -0.1314
H 1.0776 -1.3048 0.7195
H -2.4915 0.4191 -1.5570
H -0.4465 4.0851 -2.1683
O 0.7612 -2.9465 -1.1072
O 0.7557 -1.7013 -3.2606
N -0.1115 -2.2210 4.0112
C 0.4110 2.1238 -1.6971
C 0.3189 -0.5666 0.4662
H -1.5262 -3.3935 2.0949
H -0.1553 -3.4510 0.9478
H 2.1566 -3.1957 1.9278
H 0.9908 0.3743 2.2494
H -0.1296 3.0244 0.1853
H 1.9251 2.3509 1.4525
N 0.2836 -2.6892 2.8060
H -1.8577 -2.1834 -1.2598
C -0.6337 3.0284 -2.3566
H 1.3875 3.5639 -0.4848
C 1.5098 1.7406 0.6494
H -2.7620 2.5589 -2.5338
C -0.3286 0.7758 -1.7151
C -1.9845 2.5549 -1.7725
H -0.6187 2.8787 -3.4366
S 0.2356 -1.9137 -1.9483
S -1.2571 -1.3132 1.0313
H 1.3200 2.0456 -2.2986
H 1.5009 -0.1952 -1.2479
C -0.6469 -2.8723 1.7255
H 1.0748 -1.7715 5.6767

Structure: NS(=O)(=O)[C@H]1[C@H]2CCC[C@H]2CCC[C@H]1SCn1cncn1